Enthalpies of isomers (calculated, gas phase, 298.15 K)

C8H9Br (±1.7 kJ/mol):

isomer: relative enthalpy (kJ/mol)
Cc1ccc(CBr)cc1: 0.0
C[C@H](Br)c1ccccc1: 1.6
BrCCc1ccccc1: 6.7
BrC1=C[C@H]2C=CC[C@@H]1C2: 120.8
C=C[C@@H]1C=C[C@H](Br)C=C1: 154.7
CC#CC1=CCC[C@H]1Br: 191.0
C#C[C@H]1C=CCC[C@@H]1Br: 214.1
CC#C/C(=C/Br)C1CC1: 297.7
CC#C/C=C\[C@H]1C[C@@H]1Br: 305.6
C#CC/C=C(\Br)C1CC1: 324.8
C#C[C@H](Br)CCC#CC: 337.9
C#CCC[C@H](Br)CC#C: 340.8

C10H14N2OS (±1 kJ/mol):

CSc1ccc(N(C)C)cc1/C=N/O: 0.0
CSc1ccc(N(C)C)cc1/C=N\O: 9.6

C10H11F (±2 kJ/mol):

F[C@H]1CC[C@@H]1c1ccccc1: 0.0
C[C@H]1C[C@@H]1c1ccc(F)cc1: 10.6
Cc1ccc([C@H]2C[C@@H]2F)cc1: 21.4

C9H13N5O4 (±1.2 kJ/mol):

CO[C@]1(C(=O)c2cnnnc2)C[C@@H](NN)OCO1: 0.0
CO[C@]1(C(=O)c2cnnnc2)C[C@H](NN)OCO1: 2.9

C9H13N3O (±1 kJ/mol):

c1onnc1CN[C@@H]1C[C@H]2C[C@H]2C1: 0.0
c1onnc1CN[C@H]1C[C@H]2C[C@H]2C1: 8.9

C16H13FS (±1.2 kJ/mol):

Fc1ccc([C@@H]2C=C[C@H](c3cccs3)C=C2)cc1: 0.0
Fc1ccc([C@@H]2C=C[C@@H](c3cccs3)C=C2)cc1: 1.7

C8H11NO4 (±1 kJ/mol):

C=C(CO/C=C\OC(C)=O)C(N)=O: 0.0
C=C(CO/C=C/OC(C)=O)C(N)=O: 3.6

C6H6N2 (±1.5 kJ/mol):

C=Cc1ncccn1: 0.0
N#CN1C=CC=CC1: 90.4
C#CC(=N)CCC#N: 156.0
C#CCn1cccn1: 185.3
C#CC/N=C/CC#N: 204.1
C#CN1C[C@H]1CC#N: 277.8